Bond dissociation enthalpies, computed (gas phase, 298.15 K, some bonds left out, from a machine-learned potential, ±0.5 kcal/mol):

CCc1cc(C(C)C)nc(O)n1

| bond | radicals formed | bond dissociation enthalpy (kcal/mol) |
| --- | --- | --- |
| C-O | CCc1cc(C(C)C)n[c]n1 + [OH] | 117.5 |
| C-H | CCc1[c]c(C(C)C)nc(O)n1 + [H] | 115.4 |
| O-H | CCc1cc(C(C)C)nc([O])n1 + [H] | 103.3 |
| C-H | [CH2]C(C)c1cc(CC)nc(O)n1 + [H] | 102.3 |
| C-H | [CH2]Cc1cc(C(C)C)nc(O)n1 + [H] | 102.0 |
| C-C | [CH2]C + CC(C)c1c[c]nc(O)n1 | 99.9 |
| C-C | CCc1c[c]nc(O)n1 + C[CH]C | 98.9 |
| C-H | C[CH]c1cc(C(C)C)nc(O)n1 + [H] | 88.3 |
| C-H | CCc1cc([C](C)C)nc(O)n1 + [H] | 86.9 |
| C-C | [CH3] + [CH2]c1cc(C(C)C)nc(O)n1 | 80.3 |
| C-C | C[CH]c1cc(CC)nc(O)n1 + [CH3] | 78.0 |

CCc1cc(C(C)C)nc(S)n1

| bond | radicals formed | bond dissociation enthalpy (kcal/mol) |
| --- | --- | --- |
| C-H | CCc1[c]c(C(C)C)nc(S)n1 + [H] | 114.6 |
| C-H | [CH2]C(C)c1cc(CC)nc(S)n1 + [H] | 102.4 |
| C-H | [CH2]Cc1cc(C(C)C)nc(S)n1 + [H] | 102.0 |
| C-C | [CH2]C + CC(C)c1c[c]nc(S)n1 | 99.6 |
| C-C | CCc1c[c]nc(S)n1 + C[CH]C | 98.8 |
| S-H | CCc1cc(C(C)C)nc([S])n1 + [H] | 89.3 |
| C-S | CCc1cc(C(C)C)n[c]n1 + [SH] | 86.8 |
| C-H | CCc1cc([C](C)C)nc(S)n1 + [H] | 86.5 |
| C-C | [CH3] + [CH2]c1cc(C(C)C)nc(S)n1 | 80.4 |
| C-C | C[CH]c1cc(CC)nc(S)n1 + [CH3] | 77.8 |

CCc1cc(C)nc(CN)n1

| bond | radicals formed | bond dissociation enthalpy (kcal/mol) |
| --- | --- | --- |
| C-H | CCc1[c]c(C)nc(CN)n1 + [H] | 114.1 |
| C-H | [CH2]Cc1cc(C)nc(CN)n1 + [H] | 102.0 |
| C-C | CCc1c[c]nc(CN)n1 + [CH3] | 99.9 |
| N-H | CCc1cc(C)nc(C[NH])n1 + [H] | 99.8 |
| C-C | [CH2]C + Cc1c[c]nc(CN)n1 | 98.9 |
| C-H | [CH2]c1cc(CC)nc(CN)n1 + [H] | 92.1 |
| C-H | C[CH]c1cc(C)nc(CN)n1 + [H] | 88.1 |
| C-C | [CH3] + [CH2]c1cc(C)nc(CN)n1 | 80.0 |
| C-H | CCc1cc(C)nc([CH]N)n1 + [H] | 76.9 |
| C-N | [CH2]c1nc(C)cc(CC)n1 + [NH2] | 76.6 |